# Reaction enthalpies from bond strengths, computed (isolated molecules, 298.15 K, bond dissociation enthalpies in kJ/mol, ±2 kJ/mol)

COC(=O)CC=CC(F)(F)F + OO (hydrogen peroxide) → COC(=O)C(O)C=CC(F)(F)F + O (water); broken C-H in COC(=O)CC=CC(F)(F)F 347.0, O-O in OO (hydrogen peroxide) 209.5; formed C-O in COC(=O)C(O)C=CC(F)(F)F 330.3, H-O in O (water) 496.4; ΔH 556.5 - 826.7 = -270.2 kJ/mol